Tautomeric equilibria, computed (isolated molecules, 298.15 K, machine-learned potential, ±0.02 eV):

tautomer A: tautomer B, ΔH (A to B) (eV), ΔG (A to B) (eV)
- CC(=O)ON1CCC(N(C)C)CC1: C=C(O)ON1CCC(N(C)C)CC1, 0.944, 0.991
- CC(=O)NC1CC(N(C)C)CO1: C=C(O)NC1CC(N(C)C)CO1, 1.017, 1.082
- CC(=O)NC1CC(N(C)C)CO1: CC(O)=NC1CC(N(C)C)CO1, 0.382, 0.436